# Tautomeric equilibria (calculated, gas phase, 298.15 K, ±0.5 kcal/mol)

tautomer A           tautomer B           ΔH (A to B) (kcal/mol)  ΔG (A to B) (kcal/mol)  B at equilibrium (%)
CC(=O)ONc1cocn1      C=C(O)ONc1cocn1      24.6                    25.9                    <1
CC(=O)ONC(=S)NCCl    CC(=O)ONC(S)=NCCl    12.0                    12.1                    <1
CC(=O)ONC(=S)NCCl    C=C(O)ONC(=S)NCCl    26.4                    26.9                    <1
CC(=O)ONC(=S)NCCl    CC(=O)ON=C(S)NCCl    6.2                     5.8                     <1
CC(=O)ONC(=S)NCCl    C=C(O)ONC(S)=NCCl    34.8                    36.2                    <1
O=C(O)CC(=O)c1ccco1  O=C(O)C=C(O)c1ccco1  -2.7                    -1.8                    96
O=C(O)CC(=O)c1ccco1  O=C(C=C(O)O)c1ccco1  4.0                     5.0                     <1
CC(O)C(N)=O          CC(O)=C(N)O          24.0                    24.2                    <1
CC(O)C(N)=O          C=C(O)C(N)O          26.0                    26.7                    <1
CC(O)C(N)=O          CC(=O)C(N)O          12.8                    12.7                    <1
CC(O)C(N)=O          CC(O)C(=N)O          12.6                    13.3                    <1